# Deprotonation enthalpies, computed (isolated molecules, 298.15 K, from a machine-learned potential, ±0.02 eV)

## N#CCC(C#N)OC(F)(F)F

ion formed	atom	deprotonation enthalpy (eV)
N#CC[C-](C#N)OC(F)(F)F	C	14.912

## C=C(C)c1cc(CC(C)=O)no1

ion formed	atom	deprotonation enthalpy (eV)
C=C(C)c1cc([CH-]C(C)=O)no1	C	15.160
C=C(C)c1cc(CC([CH2-])=O)no1	C	15.509

## O=C(NCF)OCC(F)(F)F

ion formed	atom	deprotonation enthalpy (eV)
O=C([N-]CF)OCC(F)(F)F	N	14.952

## NCc1ccncc1C(=O)O

ion formed	atom	deprotonation enthalpy (eV)
NCc1ccncc1C(=O)[O-]	O	14.366

## NCc1ccco1

ion formed	atom	deprotonation enthalpy (eV)
[NH-]Cc1ccco1	N	16.991

## CS(=O)(=O)c1cccc(S)c1O

ion formed	atom	deprotonation enthalpy (eV)
CS(=O)(=O)c1cccc([S-])c1O	S	13.937
CS(=O)(=O)c1cccc(S)c1[O-]	O	14.159
[CH2-]S(=O)(=O)c1cccc(S)c1O	C	15.306

## CC1CC(=O)N(C(=O)O)C1

ion formed	atom	deprotonation enthalpy (eV)
CC1CC(=O)N(C(=O)[O-])C1	O	14.867
CC1[CH-]C(=O)N(C(=O)O)C1	C	15.128

## NC(=O)C1c2c(N)cccc2CC1C=Nc1nnncc1O

ion formed	atom	deprotonation enthalpy (eV)
[NH-]C(=O)C1c2c(N)cccc2CC1C=Nc1nnncc1O	N	14.144
NC(=O)[C-]1c2c(N)cccc2CC1C=Nc1nnncc1O	C	14.567
[NH-]c1cccc2c1C(C(N)=O)C(C=Nc1nnncc1O)C2	N	14.872

## N#CC1CCCC1=O

ion formed	atom	deprotonation enthalpy (eV)
N#C[C-]1CCCC1=O	C	14.667
N#CC1CC[CH-]C1=O	C	15.269